Calculated electron affinities of radicals (gas phase, 298.15 K, ±0.5 kcal/mol)

radical: anion; electron affinity (kcal/mol)
CS(=O)[C](O)CCC(=O)O: CS(=O)[C-](O)CCC(=O)O; 35.9
CS(=O)[C](O)CC(F)(F)F: CS(=O)[C-](O)CC(F)(F)F; 37.5
CS(=O)[CH]C(O)O: CS(=O)[CH-]C(O)O; 49.7
[CH2]S(=O)CC(O)O: [CH2-]S(=O)CC(O)O; 51.7
[CH2]S(=O)C(O)CC(F)(F)F: [CH2-]S(=O)C(O)CC(F)(F)F; 58.2
CS(=O)C(O)C[CH]C(=O)O: CS(=O)C(O)C[CH-]C(=O)O; 59.0
[CH2]S(=O)C(O)CCC(=O)O: [CH2-]S(=O)C(O)CCC(=O)O; 65.4
[CH2]S(=O)(=O)CC(O)OC(F)(F)F: [CH2-]S(=O)(=O)CC(O)OC(F)(F)F; 66.8
CS(=O)CC([O])O: CS(=O)CC([O-])O; 70.2
CS(=O)C(O)CCC([O])=O: CS(=O)C(O)CCC(=O)[O-]; 98.9